Reaction enthalpies from bond strengths (calculated, isolated molecules, 298.15 K, bond dissociation enthalpies in kJ/mol, from a machine-learned potential, ±3 kJ/mol)

CP(C)C1C(=O)NC(=O)C1c1ccc(N)cc1 + chlorine, ClCl -> CP(CCl)C1C(=O)NC(=O)C1c1ccc(N)cc1 + hydrogen chloride, Cl
Broken: C-H in CP(C)C1C(=O)NC(=O)C1c1ccc(N)cc1 411.2, Cl-Cl in chlorine, ClCl 242.0
Formed: C-Cl in CP(CCl)C1C(=O)NC(=O)C1c1ccc(N)cc1 336.3, H-Cl in hydrogen chloride, Cl 431.1
ΔH = 653.2 - 767.4 = -114.2 kJ/mol